## Tautomers, calculated (gas phase, 298.15 K, machine-learned potential, ±0.4 kcal/mol)

tautomer A	tautomer B	ΔH (A to B) (kcal/mol)	ΔG (A to B) (kcal/mol)
COC(=O)CN[N+](=O)[O-]	COC(O)=CN[N+](=O)[O-]	24.4	24.7
COC(=O)CS	COC(O)=CS	20.0	20.9
COC(=O)CS	COC(O)C=S	27.8	28.1
COCC(=O)OCC#N	COC=C(O)OCC#N	23.4	23.2
COCC(=O)OCC=O	COC=C(O)OC=CO	31.5	31.0
COCC(=O)OCC=O	COC=C(O)OCC=O	25.3	24.6
COCC(=O)OCC=O	COCC(=O)OC=CO	7.0	6.8